Computed forces (±0.009 eV/Å), one bond to hydrogen stretched or pressed. Atoms in the order of the SMILES, hydrogens last

molecule              bond    relaxed length (Å)  length (Å)  force on H, away from its neighbour (eV/Å)  energy above the relaxed shape (eV)
COCC(=N)c1ccc(OC)cc1  C1–H16  1.10                0.96        6.12                                        0.35